Calculated electron affinities of radicals (isolated molecules, 298.15 K, from a machine-learned potential, ±1.9 kJ/mol)

radical: anion | electron affinity (kJ/mol)
- [C]#Cc1nn(C)nc1S: [C-]#Cc1nn(C)nc1S | 335
- C#Cc1nn(C)nc1[S]: C#Cc1nn(C)nc1[S-] | 249
- [C]#Cc1nnc(O)s1: [C-]#Cc1nnc(O)s1 | 367
- C#Cc1nnc([O])s1: C#Cc1nnc([O-])s1 | 321
- [C]#Cc1nnco1: [C-]#Cc1nnco1 | 387
- [C]#Cc1nnnn1CO: [C-]#Cc1nnnn1CO | 432
- [C]#Cc1nnno1: [C-]#Cc1nnno1 | 425